# Conformers of COC/C=C/P(C)C, calculated (isolated molecules, atoms numbered as in the SMILES, hydrogens last, ±0.4 kJ/mol)

conformer: shape | relative energy (kJ/mol)
- 1: C1-O2-C3-C4 -179°; O2-C3-C4-C5 1°; C4-C5-P6-C7 -130° | 0.00
- 2: C1-O2-C3-C4 -70°; O2-C3-C4-C5 126°; C4-C5-P6-C7 -128° | 1.53
- 3: C1-O2-C3-C4 80°; O2-C3-C4-C5 10°; C4-C5-P6-C7 129° | 2.28
- 4: C1-O2-C3-C4 176°; O2-C3-C4-C5 122°; C4-C5-P6-C7 72° | 9.34